Enthalpies of isomers of C7H16N2 (calculated, gas phase, 298.15 K, from a machine-learned potential, ±0.8 kJ/mol):

isomer,ΔH relative to the lowest isomer listed (kJ/mol)
CC(C)(C)[N@]1C[C@@H]1CN,28
CC(C)(C)[N@]1C[C@H]1CN,0